Conformers, computed (gas phase, atoms numbered as in the SMILES, hydrogens last, ±0.4 kJ/mol):

CNS(=O)(=O)CC=O:

conformer,shape,ΔE (kJ/mol)
1,C1-N2-S3-O4 178°; N2-S3-C6-C7 64°; S3-C6-C7-O8 -85°,0.00
2,C1-N2-S3-O4 13°; N2-S3-C6-C7 66°; S3-C6-C7-O8 -114°,5.33
3,C1-N2-S3-O4 -20°; N2-S3-C6-C7 67°; S3-C6-C7-O8 146°,8.50
4,C1-N2-S3-O4 15°; N2-S3-C6-C7 177°; S3-C6-C7-O8 -137°,9.47
5,C1-N2-S3-O4 -93°; N2-S3-C6-C7 59°; S3-C6-C7-O8 -16°; hydrogen bond N2-H···O8 2.26 Å,9.81

15
CNS(=O)(=O)CC=O conformer 1, 0.00 kJ/mol
C -0.360 0.750 1.830
N -1.007 0.705 0.522
S -0.114 0.907 -0.814
O -1.000 0.774 -1.923
O 0.704 2.056 -0.624
C 0.996 -0.497 -0.892
C 0.180 -1.752 -1.066
O -0.302 -2.332 -0.122
H 0.323 1.594 1.844
H 0.180 -0.169 2.060
H -1.126 0.911 2.583
H -1.697 -0.023 0.399
H 1.652 -0.302 -1.738
H 1.563 -0.529 0.036
H 0.008 -2.093 -2.096

15
CNS(=O)(=O)CC=O conformer 2, 5.33 kJ/mol
C -1.719 0.062 0.960
N -0.598 0.944 0.634
S 0.098 0.857 -0.835
O -0.729 0.086 -1.709
O 0.530 2.174 -1.168
C 1.555 -0.121 -0.546
C 1.191 -1.535 -0.160
O 1.427 -1.993 0.930
H -1.402 -0.974 0.881
H -1.994 0.251 1.994
H -2.577 0.221 0.311
H -0.689 1.908 0.917
H 2.080 -0.114 -1.502
H 2.146 0.356 0.230
H 0.678 -2.123 -0.936

15
CNS(=O)(=O)CC=O conformer 3, 8.50 kJ/mol
C -0.279 1.727 -1.236
N -0.354 1.115 0.091
S -0.984 -0.394 0.209
O -1.774 -0.695 -0.940
O -1.511 -0.497 1.532
C 0.465 -1.408 0.122
C 1.362 -1.237 1.329
O 2.001 -2.151 1.783
H -1.257 1.860 -1.692
H 0.324 1.100 -1.887
H 0.219 2.687 -1.133
H -0.762 1.695 0.811
H 1.002 -1.134 -0.788
H 0.133 -2.441 0.040
H 1.416 -0.225 1.758

15
CNS(=O)(=O)CC=O conformer 4, 9.47 kJ/mol
C -0.945 2.119 -0.018
N -0.434 1.071 -0.902
S -0.523 -0.482 -0.412
O -1.424 -0.595 0.690
O -0.677 -1.280 -1.586
C 1.103 -0.791 0.231
C 1.183 -2.190 0.807
O 1.735 -2.421 1.851
H -0.425 2.070 0.934
H -0.726 3.077 -0.479
H -2.014 2.028 0.163
H -0.705 1.136 -1.872
H 1.793 -0.696 -0.608
H 1.334 -0.059 1.000
H 0.726 -2.988 0.203

NC[C@@]12CC[C@@H](C(=O)[C@@H]3CCC[C@H](C(N)=O)C3)C[C@H]1CCSC2:

conformer,shape,ΔE (kJ/mol)
1,H24-N1-C2-C3 159°; N1-C2-C3-C4 54°; C5-C6-C7-O8 65°; C6-C7-C9-C10 -173°; C12-C13-C14-N15 102°; C2 on C3 axial; C23 on C3 equatorial; C7 on C6 equatorial; C20 on C19 equatorial; C2 on C3 axial; C4 on C3 equatorial; C18 on C19 equatorial; C7 on C9 equatorial; C14 on C13 equatorial,0.00
2,H24-N1-C2-C3 159°; N1-C2-C3-C4 53°; C5-C6-C7-O8 59°; C6-C7-C9-C10 63°; C12-C13-C14-N15 111°; C2 on C3 axial; C23 on C3 equatorial; C7 on C6 equatorial; C20 on C19 equatorial; C2 on C3 axial; C4 on C3 equatorial; C18 on C19 equatorial; C7 on C9 equatorial; C14 on C13 equatorial,0.50
3,H24-N1-C2-C3 84°; N1-C2-C3-C4 66°; C5-C6-C7-O8 102°; C6-C7-C9-C10 104°; C12-C13-C14-N15 102°; C2 on C3 axial; C23 on C3 equatorial; C7 on C6 equatorial; C20 on C19 equatorial; C2 on C3 axial; C4 on C3 equatorial; C18 on C19 equatorial; C7 on C9 equatorial; C14 on C13 equatorial,4.28
4,H24-N1-C2-C3 160°; N1-C2-C3-C4 54°; C5-C6-C7-O8 21°; C6-C7-C9-C10 22°; C12-C13-C14-N15 127°; C2 on C3 axial; C23 on C3 equatorial; C7 on C6 equatorial; C20 on C19 equatorial; C2 on C3 axial; C4 on C3 equatorial; C18 on C19 equatorial; C7 on C9 equatorial; C14 on C13 equatorial,5.03
5,H24-N1-C2-C3 -53°; N1-C2-C3-C4 65°; C5-C6-C7-O8 20°; C6-C7-C9-C10 24°; C12-C13-C14-N15 123°; C2 on C3 axial; C23 on C3 equatorial; C7 on C6 equatorial; C20 on C19 equatorial; C2 on C3 axial; C4 on C3 equatorial; C18 on C19 equatorial; C7 on C9 equatorial; C14 on C13 equatorial,9.11

NC[C@@]12CC[C@@H](C(=O)[C@H]3CCC[C@@H](C(N)=O)C3)C[C@@H]1CCSC2:

conformer,shape,ΔE (kJ/mol)
1,H24-N1-C2-C3 84°; N1-C2-C3-C4 68°; C5-C6-C7-O8 114°; C6-C7-C9-C10 116°; C12-C13-C14-N15 110°,0.00
2,H24-N1-C2-C3 148°; N1-C2-C3-C4 62°; C5-C6-C7-O8 42°; C6-C7-C9-C10 -53°; C12-C13-C14-N15 -110°,5.31
3,H24-N1-C2-C3 -65°; N1-C2-C3-C4 -167°; C5-C6-C7-O8 118°; C6-C7-C9-C10 164°; C12-C13-C14-N15 6°,10.41
4,H24-N1-C2-C3 -79°; N1-C2-C3-C4 54°; C5-C6-C7-O8 96°; C6-C7-C9-C10 145°; C12-C13-C14-N15 60°,10.59
5,H24-N1-C2-C3 159°; N1-C2-C3-C4 -178°; C5-C6-C7-O8 62°; C6-C7-C9-C10 -64°; C12-C13-C14-N15 -145°,10.87